Isomers of C12H17FN2O4, calculated (isolated molecules, 298.15 K, machine-learned potential, ±1.2 kJ/mol)

isomer: ΔH relative to the lowest isomer listed (kJ/mol)
CN1CO[C@@H](C#N)[C@@](CO)(C(=O)O)[C@H]2C[C@@H](F)C[C@@H]21: 0
CN1CO[C@@H](C#N)[C@@](CO)(C(=O)O)[C@@H]2C[C@@H](F)C[C@H]21: 1
CN1CO[C@@H](C#N)[C@@](CO)(C(=O)O)[C@H]2C[C@H](F)C[C@@H]21: 7
CN1CO[C@@H](C#N)[C@@](CO)(C(=O)O)[C@H]2C[C@@H](F)C[C@H]21: 8